Deprotonation enthalpies (computed, isolated molecules, 298.15 K, ±0.02 eV):

CC(=O)ONCC=O:

ion formed	atom	deprotonation enthalpy (eV)
[CH2-]C(=O)ONCC=O	C	15.557
CC(=O)O[N-]CC=O	N	15.635

CC(=O)ONCCCO:

ion formed	atom	deprotonation enthalpy (eV)
[CH2-]C(=O)ONCCCO	C	15.489
CC(=O)ONCCC[O-]	O	15.785
CC(=O)O[N-]CCCO	N	15.804

CC(=O)ONCCCl:

ion formed	atom	deprotonation enthalpy (eV)
[CH2-]C(=O)ONCCCl	C	15.620
CC(=O)O[N-]CCCl	N	15.676

CC(=O)ONCCO:

ion formed	atom	deprotonation enthalpy (eV)
[CH2-]C(=O)ONCCO	C	15.479
CC(=O)O[N-]CCO	N	15.746
CC(=O)ONCC[O-]	O	15.850